Tautomers (calculated, gas phase, 298.15 K, from a machine-learned potential, ±2 kJ/mol):

| tautomer A | tautomer B | ΔH (A to B) (kJ/mol) | ΔG (A to B) (kJ/mol) |
| --- | --- | --- | --- |
| OC=C1CCCC(C(F)(F)F)N1 | O=CC1CCCC(C(F)(F)F)N1 | -19 | -16 |
| OC=C1CCCC(C2CC2)N1 | O=CC1CCCC(C2CC2)N1 | -21 | -19 |
| OC=C1CCCC(=CO)N1 | O=CC1CCCC(C=O)N1 | -37 | -33 |
| O=CC1CCCC(=CO)N1 | O=CC1CCCC(C=O)N1 | -21 | -17 |